## Ladder cut from gold, Au36, calculated

Root-mean-square spreads of the atoms along three axes (Å): as cut 4.9 × 4.1 × 0.9, relaxed 3.4 × 2.4 × 1.6

Energy released: 30.3 eV, error not measured

* * *

## Starfish cut from zinc sulfide, Zn13S13

Root-mean-square spreads of the atoms along three axes (Å): as cut 3.7 × 2.5 × 1.4, relaxed 3.4 × 1.7 × 1.5

Energy released: 19.0 eV, ±2%